Calculated reaction thermochemistry (gas phase, 298.15 K, machine-learned potential, ±2 kJ/mol)

reaction,heat of reaction (kJ/mol),ΔG (kJ/mol)
COCOCC1CO1 + chlorine (ClCl) = COCOC(Cl)C1CO1 + hydrogen chloride (Cl),-140.2,-136.8
COCOCC1CO1 + water (O) = COCOCC(O)CO,-99.2,-54.6
COCOCCF + chlorine (ClCl) = COC(Cl)OCCF + hydrogen chloride (Cl),-139.5,-137.1
COCOCCF + chlorine (ClCl) = COCOCC(F)Cl + hydrogen chloride (Cl),-128.0,-125.8
COCOCN + chlorine (ClCl) = COC(Cl)OCN + hydrogen chloride (Cl),-141.5,-140.3
COCOCN + chlorine (ClCl) = COCOC(N)Cl + hydrogen chloride (Cl),-138.6,-135.3